Computed positions (Å), displacements from the relaxed shape (Å), forces (eV/Å, ±0.009) and work on the way back, half of force times distance (eV), a distorted molecule. Atoms in the order of the SMILES, hydrogens last

CC#CC[C@@H](OC(C)=O)C(C)(C)C

atom x y z dx dy dz Fx Fy Fz work
C1 -2.780 1.479 -3.429 -0.066 0.002 -0.004 7.474 -2.439 -7.024 0.235
C2 -1.497 0.851 -2.828 0.136 0.085 -0.079 -13.555 8.944 -8.175 0.219
C3 -0.813 0.216 -2.256 -0.078 0.033 -0.062 12.466 -8.879 8.917 0.909
C4 0.356 -0.404 -1.540 0.014 0.081 -0.074 -1.025 -3.526 0.838 0.181
C5 0.476 -0.046 -0.009 0.016 -0.101 0.034 -0.008 4.759 -1.892 0.273
O6 -0.815 -0.227 0.664 -0.037 0.063 0.056 7.606 -10.035 -5.460 0.610
C7 -1.418 0.646 1.121 0.104 -0.068 0.011 -6.631 12.593 4.393 0.749
C8 -2.726 0.270 1.605 0.080 0.093 -0.066 -2.999 -3.694 2.744 0.382
O9 -1.176 1.870 1.216 0.018 -0.002 0.099 1.295 -1.345 -0.492 0.011
C10 1.650 -0.534 0.777 0.018 -0.034 -0.001 -2.962 0.889 2.074 0.043
C11 1.527 0.182 2.205 -0.015 0.106 0.013 3.018 -7.527 -0.278 0.423
C12 2.873 0.013 0.231 -0.073 0.049 0.084 3.953 -1.163 -5.180 0.390
C13 1.531 -2.032 0.850 -0.068 -0.007 -0.002 2.426 0.756 1.392 0.087
H14 -3.534 1.656 -2.881 -0.013 -0.045 -0.152 -4.881 1.456 4.711 0.359
H15 -3.215 0.774 -4.306 -0.093 -0.105 -0.068 1.298 1.465 1.903 0.202
H16 -2.344 2.384 -3.949 0.013 -0.034 -0.109 -1.233 -0.657 0.488 0.023
H17 1.344 -0.343 -2.122 0.059 -0.005 -0.130 -1.602 0.228 1.093 0.119
H18 0.121 -1.574 -1.410 -0.029 -0.016 0.018 0.494 2.157 -0.977 0.033
H19 0.631 1.067 0.021 0.099 -0.074 0.091 -0.530 -0.719 -0.164 0.007
H20 -3.266 -0.385 0.881 0.059 0.015 -0.029 0.598 0.143 0.501 -0.011
H21 -2.529 -0.381 2.563 0.057 0.110 0.061 -0.368 0.634 -1.745 0.029
H22 -3.513 0.932 1.998 -0.089 -0.068 -0.013 1.161 0.776 -0.615 0.074
H23 2.501 -0.209 2.718 0.088 0.021 -0.055 -1.544 0.821 -0.538 0.045
H24 0.760 -0.343 2.713 0.108 -0.064 0.006 -1.077 0.245 0.788 0.064
H25 1.550 1.161 2.238 0.040 -0.005 0.068 -0.426 4.785 -0.199 0.027
H26 3.098 -0.428 -0.937 -0.011 0.052 -0.102 -0.614 0.799 2.915 0.125
H27 2.945 1.084 -0.020 -0.024 0.035 -0.064 -0.540 -0.243 0.797 0.023
H28 3.822 -0.296 0.736 0.041 0.034 -0.047 -1.000 0.275 0.010 0.016
H29 2.306 -2.313 1.541 -0.077 0.065 0.017 0.722 -0.686 0.118 0.049
H30 0.679 -2.454 1.287 0.038 -0.079 0.054 -1.750 -0.023 0.300 0.024
H31 1.734 -2.441 -0.093 -0.037 0.040 0.030 0.230 -0.788 -1.243 0.039

Sum of the work: 5.758 eV. Energy above the relaxed shape: 5.557 eV